One bond to hydrogen stretched or pressed: calculated positions (Å) and forces (kJ/mol/Å, ±0.9); atoms in the order of the SMILES, hydrogens last

molecule                    bond    relaxed length (Å)  length (Å)  force on H, away from its neighbour (kJ/mol/Å)  energy above the relaxed shape (kJ/mol)
COC(=O)/C=C/C=C\C=C/C(C)=O  C1–H14  1.086               1.412       -437.4                                          96.3

**COC(=O)/C=C/C=C\C=C/C(C)=O**

atom x y z Fx Fy Fz
C1 -0.642 -1.507 5.655 -337.1 92.6 -37.2
O2 0.073 -0.689 4.724 -34.8 -19.7 33.5
C3 -0.285 -0.873 3.441 -8.2 -6.5 -17.8
O4 -1.130 -1.663 3.092 7.8 5.1 -0.3
C5 0.483 0.014 2.548 0.0 0.4 6.1
C6 0.265 -0.007 1.223 0.1 -0.1 -3.9
C7 0.976 0.849 0.303 1.3 1.9 2.5
C8 0.807 0.902 -1.039 -0.1 0.6 -2.3
C9 -0.128 0.079 -1.774 -0.2 1.0 -3.0
C10 -0.359 0.115 -3.104 0.7 0.4 3.2
C11 0.286 1.012 -4.095 -1.4 -1.5 -1.7
C12 -0.177 0.829 -5.519 -1.9 -0.5 1.5
O13 1.126 1.842 -3.806 1.0 0.8 0.3
H14 -2.027 -1.245 5.574 428.0 -85.5 28.9
H15 -0.256 -1.241 6.633 -24.6 10.5 -0.9
H16 -0.467 -2.559 5.446 -31.0 3.1 -8.7
H17 1.209 0.674 3.001 0.0 -0.3 -0.6
H18 -0.484 -0.697 0.856 0.3 0.1 0.7
H19 1.709 1.515 0.744 -0.7 -0.9 -0.2
H20 1.395 1.601 -1.614 -0.5 -1.1 0.8
H21 -0.704 -0.642 -1.207 -0.4 -0.9 0.2
H22 -1.092 -0.572 -3.507 -0.2 0.1 -0.4
H23 0.019 -0.193 -5.846 0.1 0.5 0.1
H24 -1.255 0.987 -5.583 1.3 -0.4 0.2
H25 0.339 1.531 -6.165 0.7 0.3 -0.9